Reaction thermochemistry (computed, isolated molecules, 298.15 K, ±0.6 kcal/mol)

| reaction | type | ΔH (kcal/mol) |
| --- | --- | --- |
| COOC=CC(N)=O + C ⇌ C=COOC + CC(N)=O | exchange of groups with methane | 6.4 |
| COOC=CC(N)=O + [H][H] ⇌ COOCCC(N)=O | hydrogenation of the C=C bond | -25.9 |
| COOC=CC(N)=O + Br ⇌ COOC(Br)CC(N)=O | addition of hydrogen bromide to the C=C bond | -15.3 |
| COOC=CC(N)=O + C=CC=C ⇌ COOC1CC=CCC1C(N)=O | Diels-Alder reaction with 1,3-butadiene | -38.8 |
| CP(C)(=O)C=CC(=O)O + BrBr ⇌ CP(C)(=O)C(Br)C(Br)C(=O)O | addition of bromine to the C=C bond | -23.2 |
| CP(C)(=O)C=CC(=O)O + CO ⇌ COC(=O)C=CP(C)(C)=O + O | esterification with methanol | -5.4 |
| CP(C)(=O)C=CC(=O)O + C ⇌ CC=CP(C)(C)=O + O=CO | exchange of groups with methane | 7.4 |
| CP(C)(=O)C=CC(=O)O + CN ⇌ CNC(=O)C=CP(C)(C)=O + O | condensation of the acid with methylamine | -8.2 |
| CP(C)(=O)C=CCO + Cl ⇌ CP(C)(=O)C(Cl)CCO | addition of hydrogen chloride to the C=C bond | -15.3 |
| CP(C)(=O)C=CCO + ClCl ⇌ CP(=O)(C=CCO)CCl + Cl | chlorination of a saturated carbon | -24.7 |
| CP(C)(=O)C=CCO + O ⇌ CP(C)(=O)C(O)CCO | addition of water to the C=C bond | -10.0 |
| CP(C)(=O)C=CCO + O ⇌ CP(C)(=O)CC(O)CO | addition of water to the C=C bond | -14.4 |
| CP(C)C=CC=O + [H][H] ⇌ CP(C)CCC=O | hydrogenation of the C=C bond | -25.8 |
| CP(C)C=CC=O + O ⇌ CP(C)CC(O)C=O | addition of water to the C=C bond | -8.1 |
| CP(C)C=CC=O + CN ⇌ CN=CC=CP(C)C + O | imine formation with methylamine | -5.5 |
| CP(C)C=CC=O + CO ⇌ COC(O)C=CP(C)C | addition of methanol to the carbonyl group | -7.5 |
| CP(C)C=CCO ⇌ CP(C)C=CC=O + [H][H] | loss of hydrogen from the alcohol | 13.7 |
| CP(C)C=CCO + Cl ⇌ CP(C)CC(Cl)CO | addition of hydrogen chloride to the C=C bond | -16.6 |
| CP(C)C=CCO + C=CC=C ⇌ CP(C)C1CC=CCC1CO | Diels-Alder reaction with 1,3-butadiene | -38.4 |
| CP(C)C=CCO + BrBr ⇌ CP(C)C(Br)C(Br)CO | addition of bromine to the C=C bond | -29.0 |
| CP(C)C=CCl + O ⇌ CP(C)C(O)CCl | addition of water to the C=C bond | -9.1 |
| CP(C)C=CCl + Br ⇌ CP(C)CC(Cl)Br | addition of hydrogen bromide to the C=C bond | -13.3 |
| CP(C)C=CCl + [H][H] ⇌ CP(C)CCCl | hydrogenation of the C=C bond | -28.7 |
| CP(C)C=CCl + C=CC=C ⇌ CP(C)C1CC=CCC1Cl | Diels-Alder reaction with 1,3-butadiene | -39.3 |
| CS(=O)(=O)C=CCC#N + Br ⇌ CS(=O)(=O)CC(Br)CC#N | addition of hydrogen bromide to the C=C bond | -17.7 |
| CS(=O)(=O)C=CCC#N + Cl ⇌ CS(=O)(=O)CC(Cl)CC#N | addition of hydrogen chloride to the C=C bond | -15.8 |
| CS(=O)(=O)C=CCC#N + [H][H] ⇌ CS(=O)(=O)CCCC#N | hydrogenation of the C=C bond | -32.8 |
| CS(=O)(=O)C=CCC#N + O ⇌ CS(=O)(=O)C(O)CCC#N | addition of water to the C=C bond | -14.1 |
| CS(=O)(=O)C=CCl + O ⇌ CS(=O)(=O)C(O)CCl | addition of water to the C=C bond | -12.6 |
| CS(=O)(=O)C=CCl + C=CC=C ⇌ CS(=O)(=O)C1CC=CCC1Cl | Diels-Alder reaction with 1,3-butadiene | -44.7 |
| CS(=O)(=O)C=CCl + Cl ⇌ CS(=O)(=O)C(Cl)CCl | addition of hydrogen chloride to the C=C bond | -12.9 |
| CS(=O)(=O)C=CCl + Cl ⇌ CS(=O)(=O)CC(Cl)Cl | addition of hydrogen chloride to the C=C bond | -13.6 |
| CS(=O)(=O)C=CF + BrBr ⇌ CS(=O)(=O)C(Br)C(F)Br | addition of bromine to the C=C bond | -23.2 |
| CS(=O)(=O)C=CF + Br ⇌ CS(=O)(=O)CC(F)Br | addition of hydrogen bromide to the C=C bond | -18.3 |
| CS(=O)(=O)C=CF + Cl ⇌ CS(=O)(=O)CC(F)Cl | addition of hydrogen chloride to the C=C bond | -17.5 |
| CS(=O)(=O)C=CF + Cl ⇌ CS(=O)(=O)C(Cl)CF | addition of hydrogen chloride to the C=C bond | -12.2 |
| CS(=O)(=O)C=CN + O ⇌ CS(=O)(=O)C(O)CN | addition of water to the C=C bond | -5.3 |
| CS(=O)(=O)C=CN + ClCl ⇌ NC=CS(=O)(=O)CCl + Cl | chlorination of a saturated carbon | -24.2 |
| CS(=O)(=O)C=CN + BrBr ⇌ CS(=O)(=O)C(Br)C(N)Br | addition of bromine to the C=C bond | -19.3 |
| CS(=O)(=O)C=CN + O ⇌ CS(=O)(=O)CC(N)O | addition of water to the C=C bond | -8.5 |
| CS(=O)(=O)C=CO + ClCl ⇌ O=S(=O)(C=CO)CCl + Cl | chlorination of a saturated carbon | -23.2 |
| CS(=O)(=O)C=CO + BrBr ⇌ CS(=O)(=O)C(Br)C(O)Br | addition of bromine to the C=C bond | -18.0 |
| CS(=O)(=O)C=CO + Cl ⇌ CS(=O)(=O)CC(O)Cl | addition of hydrogen chloride to the C=C bond | -11.1 |
| CS(=O)(=O)C=CO + Br ⇌ CS(=O)(=O)C(Br)CO | addition of hydrogen bromide to the C=C bond | -6.1 |
| CS(=O)(=O)C=CON=O + Cl ⇌ CS(=O)(=O)C(Cl)CON=O | addition of hydrogen chloride to the C=C bond | -10.3 |
| CS(=O)(=O)C=CON=O + [H][H] ⇌ CS(=O)(=O)CCON=O | hydrogenation of the C=C bond | -29.3 |
| CS(=O)(=O)C=CON=O + BrBr ⇌ CS(=O)(=O)C(Br)C(Br)ON=O | addition of bromine to the C=C bond | -21.4 |
| CS(=O)(=O)C=CON=O + Cl ⇌ CS(=O)(=O)CC(Cl)ON=O | addition of hydrogen chloride to the C=C bond | -15.1 |